# Computed bonds broken and formed (isolated molecules, 298.15 K, bond dissociation enthalpies in kcal/mol, machine-learned potential, ±0.6 kcal/mol)

COCNS(=O)(=O)CCc1ccccc1 + S -> SCc1ccccc1 + COCNS(C)(=O)=O
Broken: C-C in COCNS(=O)(=O)CCc1ccccc1 81.6, S-H in S 90.9
Formed: C-S in SCc1ccccc1 62.3, C-H in COCNS(C)(=O)=O 104.0
ΔH = 172.5 - 166.3 = 6.2 kcal/mol

C=CC(=C)c1ccc([N+](=O)[O-])cc1 + C -> C[N+](=O)[O-] + C=CC(=C)c1ccccc1
Broken: N-C in C=CC(=C)c1ccc([N+](=O)[O-])cc1 73.9, C-H in C 104.7
Formed: N-C in C[N+](=O)[O-] 60.5, C-H in C=CC(=C)c1ccccc1 112.8
ΔH = 178.6 - 173.3 = 5.3 kcal/mol

COC(=O)c1cccc(NC(=O)CC#N)c1 + S -> COC(=O)c1cccc(S)c1 + N#CCC(N)=O
Broken: C-N in COC(=O)c1cccc(NC(=O)CC#N)c1 113.3, S-H in S 90.9
Formed: C-S in COC(=O)c1cccc(S)c1 87.8, N-H in N#CCC(N)=O 115.4
ΔH = 204.2 - 203.2 = 1.0 kcal/mol